## Conformers, computed (isolated molecules, atoms numbered as in the SMILES, hydrogens last, machine-learned potential, ±0.4 kJ/mol)

### C[S@@](=O)[P@@H]CC#N

conformer  shape                                ΔE (kJ/mol)
1          C1-S2-P4-C5 -160°; S2-P4-C5-C6 -82°  0.00
2          C1-S2-P4-C5 -160°; S2-P4-C5-C6 161°  0.18
3          C1-S2-P4-C5 -75°; S2-P4-C5-C6 87°    8.05
4          C1-S2-P4-C5 74°; S2-P4-C5-C6 37°     13.65

### C[S@@](=O)[P@H]CC#N

conformer  shape                                 ΔE (kJ/mol)
1          C1-S2-P4-C5 -85°; S2-P4-C5-C6 93°     0.00
2          C1-S2-P4-C5 -169°; S2-P4-C5-C6 -64°   12.43
3          C1-S2-P4-C5 -172°; S2-P4-C5-C6 -175°  15.18
4          C1-S2-P4-C5 45°; S2-P4-C5-C6 57°      32.56